Computed heats of reaction (isolated molecules, 298.15 K, ±3 kJ/mol)

reaction: type | reaction enthalpy (kJ/mol)
CC(C)CN=CCCl + methane (C) = C=NCC(C)C + chloroethane (CCCl): exchange of groups with methane | 27.5
CC(C)CN=CCCl + chlorine (ClCl) = CC(CCl)CN=CCCl + hydrogen chloride (Cl): chlorination of a saturated carbon | -123.1
CC(C)CN=CCCl + hydrogen ([H][H]) = CC(C)CNCCCl: hydrogenation of the C=N bond | -88.2
CC(C)CN=CCCl + chlorine (ClCl) = CC(C)CN=CC(Cl)Cl + hydrogen chloride (Cl): chlorination of a saturated carbon | -108.9
CC(C)CN=CCCl + water (O) = CC(C)CN=CCO + hydrogen chloride (Cl): exchange of chlorine for hydroxyl | 11.6
CC(C)CN=CCCl + methane (C) = CC=NCC(C)C + chloromethane (CCl): exchange of groups with methane | 10.0
C#CC1CCCC1C=O + chlorine (ClCl) = C#CC1CCC(Cl)C1C=O + hydrogen chloride (Cl): chlorination of a saturated carbon | -125.4
C#CC1CCCC1C=O + methylamine (CN) = C#CC1CCCC1C=NC + water (O): imine formation with methylamine | -20.6
C#CC1CCCC1C=O + hydroxylamine (NO) = C#CC1CCCC1C=NO + water (O): oxime formation | -54.1
C#CC1CCCC1C=O + methanol (CO) = C#CC1CCCC1C(O)OC: addition of methanol to the carbonyl group | -55.6
C#CC1CCCC1C=O + hydrogen ([H][H]) = C#CC1CCCC1CO: hydrogenation of the C=O bond | -75.6
C#CC1CCCC1C=O + hydrogen ([H][H]) = C=CC1CCCC1C=O: hydrogenation of the C#C bond to C=C | -170.0
C#CC1CCCC1C=O + water (O) = C#CC1CCCC1C(O)O: hydration of the carbonyl group | -35.2
C#CC1CCCC1C=O + hydrogen cyanide (C#N) = C#CC1CCCC1C(O)C#N: addition of hydrogen cyanide to the carbonyl group | -58.5
FC1CCC(Cl)CC1 = FC1CC=CCC1 + hydrogen chloride (Cl): loss of hydrogen chloride | 69.9
FC1CCC(Cl)CC1 + chlorine (ClCl) = FC1CCC(Cl)CC1Cl + hydrogen chloride (Cl): chlorination of a saturated carbon | -121.3
FC1CCC(Cl)CC1 + water (O) = OC1CCC(F)CC1 + hydrogen chloride (Cl): exchange of chlorine for hydroxyl | 24.9
FC1CCC(Cl)CC1 + chlorine (ClCl) = FC1CCC(Cl)(Cl)CC1 + hydrogen chloride (Cl): chlorination of a saturated carbon | -121.5
CC(C)C1CNCCO1 + methane (C) = ethane (CC) + CCC1CNCCO1: exchange of groups with methane | 15.0
CC(C)C1CNCCO1 + chlorine (ClCl) = CC(C)(Cl)C1CNCCO1 + hydrogen chloride (Cl): chlorination of a saturated carbon | -136.8
CC(C)C1CNCCO1 + chlorine (ClCl) = CC(C)C1CNCC(Cl)O1 + hydrogen chloride (Cl): chlorination of a saturated carbon | -133.9
CC(C)C1CNCCO1 + methane (C) = CC1CNCCO1 + propane (CCC): exchange of groups with methane | 14.7
CN(C)CNC(=O)CO + methane (C) = CC(=O)NCN(C)C + methanol (CO): exchange of groups with methane | 27.9
CN(C)CNC(=O)CO = CN(C)CNC(=O)C=O + hydrogen ([H][H]): loss of hydrogen from the alcohol | 86.9
CN(C)CNC(=O)CO + chlorine (ClCl) = CN(C)CNC(=O)C(O)Cl + hydrogen chloride (Cl): chlorination of a saturated carbon | -131.5
CN(C)CNC(=O)CO + water (O) = CN(C)CN + O=C(O)CO: hydrolysis of the C(=O)-N bond | 29.7
CN(C)CNC(=O)CO + methane (C) = ethanol (CCO) + CN(C)CNC=O: exchange of groups with methane | 42.5
CN(C)CNC(=O)CO + chlorine (ClCl) = CN(CCl)CNC(=O)CO + hydrogen chloride (Cl): chlorination of a saturated carbon | -147.7
NC(S)C(=O)NCCO + chlorine (ClCl) = NC(S)C(=O)NCC(O)Cl + hydrogen chloride (Cl): chlorination of a saturated carbon | -142.9
NC(S)C(=O)NCCO + methane (C) = CCNC(=O)C(N)S + methanol (CO): exchange of groups with methane | 30.0
NC(S)C(=O)NCCO + water (O) = NC(S)C(=O)O + ethanolamine (NCCO): hydrolysis of the C(=O)-N bond | 35.2
NC(S)C(=O)NCCO = C=CNC(=O)C(N)S + water (O): loss of water | 29.7
NC(S)C(=O)NCCO + methane (C) = CC(=O)NCCO + NCS: exchange of groups with methane | 21.8
NC(S)C(=O)NCCO + chlorine (ClCl) = NC(S)C(=O)NC(Cl)CO + hydrogen chloride (Cl): chlorination of a saturated carbon | -118.2
NC(S)C(=O)NCCO = NC(S)C(=O)NCC=O + hydrogen ([H][H]): loss of hydrogen from the alcohol | 78.5
O=C=CC(F)(F)F + methane (C) = CC=C=O + fluoroform (FC(F)F): exchange of groups with methane | 25.0
O=C=CC(F)(F)F + methane (C) = ketene (C=C=O) + CC(F)(F)F: exchange of groups with methane | -16.8
[O-][N+]#Cc1ccncc1 + nitric acid (O[N+](=O)[O-]) = O=[N+]([O-])c1cc(C#[N+][O-])ccn1 + water (O): nitration of the aromatic ring with nitric acid | -110.8
[O-][N+]#Cc1ccncc1 + chlorine (ClCl) = [O-][N+]#Cc1ccncc1Cl + hydrogen chloride (Cl): chlorination of the aromatic ring | -114.5
[O-][N+]#Cc1ccncc1 + methane (C) = C#[N+][O-] + Cc1ccncc1: exchange of groups with methane | 22.0
[O-][N+]#Cc1ccncc1 + chlorine (ClCl) = [O-][N+]#Cc1ccnc(Cl)c1 + hydrogen chloride (Cl): chlorination of the aromatic ring | -124.4
[O-][N+]#Cc1ccncc1 + nitric acid (O[N+](=O)[O-]) = O=[N+]([O-])c1cnccc1C#[N+][O-] + water (O): nitration of the aromatic ring with nitric acid | -97.8
CSCCCS(C)(=O)=O + chlorine (ClCl) = CSCCCS(=O)(=O)CCl + hydrogen chloride (Cl): chlorination of a saturated carbon | -96.3
CSCCCS(C)(=O)=O + hydrogen peroxide (OO) = CS(=O)CCCS(C)(=O)=O + water (O): oxidation of the sulfur atom with hydrogen peroxide | -221.1
CSCCCS(C)(=O)=O + chlorine (ClCl) = CS(=O)(=O)CCCSCCl + hydrogen chloride (Cl): chlorination of a saturated carbon | -114.6
CSCCCS(C)(=O)=O + methane (C) = CCCSC + dimethyl sulfone (CS(C)(=O)=O): exchange of groups with methane | 17.0
CSCCCS(C)(=O)=O + methane (C) = CCCS(C)(=O)=O + dimethyl sulfide (CSC): exchange of groups with methane | 16.4
NC(=O)C1CC(N)CO1 + methane (C) = CC1CC(N)CO1 + formamide (NC=O): exchange of groups with methane | 40.5
NC(=O)C1CC(N)CO1 + chlorine (ClCl) = NC(=O)C1(Cl)CC(N)CO1 + hydrogen chloride (Cl): chlorination of a saturated carbon | -130.1
NC(=O)C1CC(N)CO1 + chlorine (ClCl) = NC(=O)C1OCC(N)C1Cl + hydrogen chloride (Cl): chlorination of a saturated carbon | -124.3
NC(=O)C1CC(N)CO1 + water (O) = ammonia (N) + NC1COC(C(=O)O)C1: hydrolysis of the C(=O)-N bond | 13.6
CCCC(=O)N(C)C + chlorine (ClCl) = CN(C)C(=O)CCCCl + hydrogen chloride (Cl): chlorination of a saturated carbon | -127.3
CCCC(=O)N(C)C + chlorine (ClCl) = CC(Cl)CC(=O)N(C)C + hydrogen chloride (Cl): chlorination of a saturated carbon | -134.0
CCCC(=O)N(C)C + methane (C) = butane (CCCC) + N,N-dimethylformamide (CN(C)C=O): exchange of groups with methane | 24.4
CCCC(=O)N(C)C + water (O) = CCCC(=O)O + dimethylamine (CNC): hydrolysis of the C(=O)-N bond | 21.9
CC1CCCC(O)O1 + chlorine (ClCl) = CC1OC(O)CCC1Cl + hydrogen chloride (Cl): chlorination of a saturated carbon | -130.7
CC1CCCC(O)O1 + chlorine (ClCl) = CC1CCCC(O)(Cl)O1 + hydrogen chloride (Cl): chlorination of a saturated carbon | -153.1
CC1CCCC(O)O1 = CC1CCC=CO1 + water (O): loss of water | 58.2
CC1CCCC(O)O1 = CC1CCCC(=O)O1 + hydrogen ([H][H]): loss of hydrogen from the alcohol | 35.2